Bond dissociation enthalpy by substituent (calculated, isolated molecules, 298.15 K, machine-learned potential, ±3 kJ/mol):

| substituent | molecule | product | bond dissociation enthalpy (kJ/mol) |
| --- | --- | --- | --- |
| isopropyl | CC(C)c1cccc(S(=O)(=O)NCBr)c1 | CC(C)c1cccc([S](=O)=O)c1 + [NH]CBr | 299.2 |
| dimethylamino | CN(C)c1cccc(S(=O)(=O)NCBr)c1 | CN(C)c1cccc([S](=O)=O)c1 + [NH]CBr | 309.4 |
| amino | Nc1cccc(S(=O)(=O)NCBr)c1 | Nc1cccc([S](=O)=O)c1 + [NH]CBr | 310.5 |
| H | O=S(=O)(NCBr)c1ccccc1 | O=[S](=O)c1ccccc1 + [NH]CBr | 310.9 |
| methyl | Cc1cccc(S(=O)(=O)NCBr)c1 | Cc1cccc([S](=O)=O)c1 + [NH]CBr | 311.3 |
| phenyl | O=S(=O)(NCBr)c1cccc(-c2ccccc2)c1 | O=[S](=O)c1cccc(-c2ccccc2)c1 + [NH]CBr | 311.6 |
| formyl | O=Cc1cccc(S(=O)(=O)NCBr)c1 | O=Cc1cccc([S](=O)=O)c1 + [NH]CBr | 312.5 |
| tert-butyl | CC(C)(C)c1cccc(S(=O)(=O)NCBr)c1 | CC(C)(C)c1cccc([S](=O)=O)c1 + [NH]CBr | 312.7 |
| ethyl | CCc1cccc(S(=O)(=O)NCBr)c1 | CCc1cccc([S](=O)=O)c1 + [NH]CBr | 312.9 |
| trifluoromethyl | O=S(=O)(NCBr)c1cccc(C(F)(F)F)c1 | O=[S](=O)c1cccc(C(F)(F)F)c1 + [NH]CBr | 313.8 |
| methylsulfonyl | CS(=O)(=O)c1cccc(S(=O)(=O)NCBr)c1 | CS(=O)(=O)c1cccc([S](=O)=O)c1 + [NH]CBr | 313.9 |
| cyano | N#Cc1cccc(S(=O)(=O)NCBr)c1 | N#Cc1cccc([S](=O)=O)c1 + [NH]CBr | 314.4 |

| substituent | molecule | product | bond dissociation enthalpy (kJ/mol) |
| --- | --- | --- | --- |
| tert-butyl | CC(C)(C)c1cccc2ccc(S(C)(=O)=O)cc12 | CC(C)(C)c1cccc2[c]cc(S(C)(=O)=O)cc12 + [H] | 473.4 |
| methyl | Cc1cccc2ccc(S(C)(=O)=O)cc12 | Cc1cccc2[c]cc(S(C)(=O)=O)cc12 + [H] | 474.2 |
| methylthio | CSc1cccc2ccc(S(C)(=O)=O)cc12 | CSc1cccc2[c]cc(S(C)(=O)=O)cc12 + [H] | 474.3 |
| acetyl | CC(=O)c1cccc2ccc(S(C)(=O)=O)cc12 | CC(=O)c1cccc2[c]cc(S(C)(=O)=O)cc12 + [H] | 474.3 |
| hydroxymethyl | CS(=O)(=O)c1ccc2cccc(CO)c2c1 | CS(=O)(=O)c1c[c]c2cccc(CO)c2c1 + [H] | 474.3 |
| mercapto | CS(=O)(=O)c1ccc2cccc(S)c2c1 | CS(=O)(=O)c1c[c]c2cccc(S)c2c1 + [H] | 474.5 |
| carboxy | CS(=O)(=O)c1ccc2cccc(C(=O)O)c2c1 | CS(=O)(=O)c1c[c]c2cccc(C(=O)O)c2c1 + [H] | 474.8 |
| acetamido | CC(=O)Nc1cccc2ccc(S(C)(=O)=O)cc12 | CC(=O)Nc1cccc2[c]cc(S(C)(=O)=O)cc12 + [H] | 474.8 |
| hydroxy | CS(=O)(=O)c1ccc2cccc(O)c2c1 | CS(=O)(=O)c1c[c]c2cccc(O)c2c1 + [H] | 475.1 |
| chloro | CS(=O)(=O)c1ccc2cccc(Cl)c2c1 | CS(=O)(=O)c1c[c]c2cccc(Cl)c2c1 + [H] | 475.3 |
| fluoro | CS(=O)(=O)c1ccc2cccc(F)c2c1 | CS(=O)(=O)c1c[c]c2cccc(F)c2c1 + [H] | 475.8 |
| cyano | CS(=O)(=O)c1ccc2cccc(C#N)c2c1 | CS(=O)(=O)c1c[c]c2cccc(C#N)c2c1 + [H] | 476.1 |

| substituent | molecule | product | bond dissociation enthalpy (kJ/mol) |
| --- | --- | --- | --- |
| acetoxy | CC(=O)OCc1cccc(OS(=O)(=O)O)c1 | CC(=O)OCc1c[c]cc(OS(=O)(=O)O)c1 + [H] | 465.7 |
| hydroxymethyl | O=S(=O)(O)Oc1cccc(CCO)c1 | O=S(=O)(O)Oc1c[c]cc(CCO)c1 + [H] | 467.0 |
| cyclopropyl | O=S(=O)(O)Oc1cccc(CC2CC2)c1 | O=S(=O)(O)Oc1c[c]cc(CC2CC2)c1 + [H] | 473.1 |
| tert-butyl | CC(C)(C)Cc1cccc(OS(=O)(=O)O)c1 | CC(C)(C)Cc1c[c]cc(OS(=O)(=O)O)c1 + [H] | 473.1 |
| H | Cc1cccc(OS(=O)(=O)O)c1 | Cc1c[c]cc(OS(=O)(=O)O)c1 + [H] | 473.3 |
| mercapto | O=S(=O)(O)Oc1cccc(CS)c1 | O=S(=O)(O)Oc1c[c]cc(CS)c1 + [H] | 474.1 |
| methylsulfonyl | CS(=O)(=O)Cc1cccc(OS(=O)(=O)O)c1 | CS(=O)(=O)Cc1c[c]cc(OS(=O)(=O)O)c1 + [H] | 475.1 |